# Geometry and vibrations (computed, isolated molecules, Å, at the energy minimum)

## C#C[C@H]1CC[C@@H]1/N=C/c1cccc(NC(C)=O)n1, C14H15N3O

33
C14H15N3O
H 1.153 -4.489 5.420
C -1.264 2.145 -1.858
H 2.224 0.354 -1.249
O 2.735 -3.397 3.741
C -1.939 3.418 -3.454
C 1.575 -3.072 3.901
C -1.687 1.894 -3.330
H 3.966 -1.105 -0.167
C -0.317 0.681 -0.340
C 2.023 -0.214 -0.354
N 0.896 -2.236 3.052
H -2.139 2.060 -1.204
H -0.799 1.612 -3.896
H -0.298 -3.631 4.848
C 0.761 -0.148 0.228
H 0.036 3.726 -2.560
N -0.143 1.379 -1.389
C 1.361 -1.587 1.904
C 2.974 -1.021 0.252
C 2.656 -1.728 1.403
H -1.247 4.376 -1.513
H -0.065 -2.022 3.260
N 0.431 -0.820 1.337
H -1.264 0.651 0.206
C -0.999 3.613 -2.245
H 3.364 -2.365 1.906
C 0.760 -3.535 5.083
H -2.972 3.657 -3.210
C -3.700 0.213 -3.760
H -1.669 3.887 -4.396
H -4.509 -0.452 -3.927
H 0.871 -2.812 5.891
C -2.774 0.966 -3.582

Vibrational wavenumbers, cm⁻¹: 16, 35, 40, 47, 60, 81, 96, 119, 154, 165, 207, 226, 231, 295, 307, 346, 378, 398, 452, 498, 510, 546, 558, 569, 588, 640, 642, 648, 652, 656, 711, 756, 798, 808, 830, 861, 924, 933, 938, 950, 974, 1000, 1010, 1018, 1020, 1036, 1059, 1064, 1100, 1106, 1124, 1145, 1172, 1219, 1234, 1250, 1253, 1262, 1265, 1270, 1308, 1327, 1341, 1365, 1402, 1412, 1438, 1479, 1489, 1496, 1498, 1509, 1562, 1625, 1642, 1695, 1764, 2169, 3003, 3049, 3055, 3076, 3079, 3084, 3130, 3136, 3149, 3169, 3196, 3226, 3259, 3463, 3623
Zero-point energy: 166.5 kcal/mol
Entropy at 298.15 K (vibrations below 60 cm^-1 counted as 60): 566.6 J/(mol K)
Rotational constants (GHz): 1.036, 0.143, 0.136

## CC(C)[C@H]1C[C@H](N(C)C)CO1, C9H19NO

30
C9H19NO
H 0.094 -0.441 -2.680
H -1.816 -3.274 -0.083
H 0.042 1.113 1.114
H 1.210 3.386 -2.622
C -1.962 -2.904 0.929
C -1.052 -1.441 2.752
H -0.248 -0.778 3.070
H 0.107 -2.437 1.243
H -2.936 -2.413 0.974
N 0.879 2.025 -1.078
H 0.317 1.944 -3.099
H 1.765 2.426 0.780
C 1.135 2.309 -2.482
C -0.816 -0.750 0.369
C -0.860 -1.929 1.321
H 2.071 1.848 -2.834
O -0.672 -1.221 -0.968
C -0.263 -0.093 -1.714
C 0.804 0.588 -0.853
H -1.995 -0.898 2.847
H 2.929 2.197 -0.540
H 1.158 -0.259 1.133
H -1.766 -0.199 0.440
H -1.085 -2.285 3.441
H 1.966 3.686 -0.440
C 1.942 2.610 -0.277
H -1.983 -3.753 1.613
H 1.780 0.121 -1.068
H -1.103 0.599 -1.860
C 0.356 0.222 0.573

Vibrational wavenumbers, cm⁻¹: 33, 78, 126, 136, 196, 219, 234, 246, 257, 268, 295, 332, 378, 379, 421, 473, 484, 511, 611, 658, 834, 858, 913, 934, 939, 950, 973, 1016, 1031, 1067, 1088, 1090, 1104, 1126, 1130, 1168, 1169, 1195, 1209, 1244, 1253, 1266, 1297, 1315, 1327, 1337, 1346, 1355, 1370, 1402, 1410, 1419, 1426, 1443, 1472, 1488, 1496, 1496, 1498, 1502, 1509, 1511, 1517, 1519, 1522, 2924, 2936, 2942, 2955, 2988, 3024, 3029, 3033, 3059, 3085, 3086, 3099, 3104, 3114, 3118, 3120, 3132, 3135, 3137
Zero-point energy: 172.8 kcal/mol
Entropy at 298.15 K (vibrations below 60 cm^-1 counted as 60): 450.2 J/(mol K)
Rotational constants (GHz): 2.426, 0.575, 0.485

## CC(C)[C@H]1C[C@@H](N(C)C)CO1, C9H19NO

30
C9H19NO
N 0.157 -2.425 -0.504
C 0.705 3.436 0.979
H -1.672 3.121 -0.469
C 1.091 -0.807 1.126
H -1.890 -2.971 -0.714
H -0.967 1.299 1.127
C 0.350 2.436 -0.114
H 0.701 -4.426 -0.279
H -0.451 3.967 -1.415
H 1.079 4.364 0.546
H -0.767 -3.664 -1.901
H 1.463 3.031 1.645
H 1.404 -3.336 0.914
H 1.244 2.230 -0.710
H -0.939 2.336 -1.870
H -1.220 -1.965 -2.016
H 2.006 -1.023 0.564
H 0.296 0.050 -1.348
C -0.118 -1.250 0.304
O 0.960 0.596 1.320
C -0.993 -2.771 -1.322
C -0.089 1.115 0.492
C 0.504 -3.554 0.343
C -0.740 2.992 -1.024
C -0.399 0.010 -0.505
H -1.418 0.067 -0.880
H -0.969 -1.440 0.983
H 1.151 -1.286 2.102
H -0.179 3.676 1.574
H -0.303 -3.808 1.049

Vibrational wavenumbers, cm⁻¹: 21, 68, 92, 112, 171, 216, 231, 242, 252, 272, 294, 324, 364, 380, 415, 470, 485, 514, 569, 662, 842, 889, 904, 925, 934, 945, 974, 995, 1031, 1067, 1080, 1100, 1105, 1129, 1149, 1159, 1175, 1198, 1209, 1216, 1254, 1264, 1283, 1314, 1322, 1341, 1352, 1363, 1369, 1402, 1414, 1417, 1424, 1443, 1473, 1493, 1496, 1497, 1500, 1501, 1510, 1511, 1518, 1521, 1534, 2904, 2934, 2940, 2964, 3017, 3025, 3028, 3032, 3040, 3083, 3086, 3088, 3098, 3103, 3114, 3121, 3130, 3135, 3135
Zero-point energy: 172.5 kcal/mol
Entropy at 298.15 K (vibrations below 60 cm^-1 counted as 60): 457.6 J/(mol K)
Rotational constants (GHz): 2.411, 0.576, 0.485

## CCNC(=O)CC1CCC1, C8H15NO

25
C8H15NO
H 0.461 4.074 1.899
C -0.882 0.233 1.002
C -1.073 2.641 1.403
H -1.253 2.356 2.437
H 0.581 -2.015 0.704
H -1.821 3.381 1.120
H -1.541 -0.541 -0.908
C 1.284 -0.945 -1.049
H 2.076 -0.442 -0.499
H 0.853 -0.251 -1.773
C 0.173 -1.650 -0.239
C -1.117 -0.905 0.031
H 1.850 -2.317 -2.765
N -1.289 1.460 0.588
C 0.179 -2.771 -1.300
C 1.595 -2.307 -1.708
H -1.649 1.558 -0.342
O -0.359 0.055 2.091
H 1.062 2.451 1.542
H -0.543 -2.558 -2.090
H 0.046 -3.797 -0.963
H 0.524 3.506 0.227
C 0.331 3.204 1.256
H -1.848 -1.575 0.487
H 2.360 -2.846 -1.152

Vibrational wavenumbers, cm⁻¹: 15, 44, 74, 86, 131, 169, 221, 304, 313, 357, 393, 422, 462, 604, 651, 717, 777, 782, 816, 883, 908, 921, 937, 946, 971, 987, 1063, 1089, 1116, 1127, 1148, 1184, 1200, 1210, 1254, 1258, 1263, 1273, 1277, 1308, 1334, 1351, 1395, 1403, 1418, 1477, 1483, 1484, 1491, 1499, 1512, 1518, 1554, 1739, 3030, 3042, 3043, 3050, 3067, 3070, 3077, 3089, 3110, 3114, 3116, 3124, 3133, 3138, 3666
Zero-point energy: 140.4 kcal/mol
Entropy at 298.15 K (vibrations below 60 cm^-1 counted as 60): 438.5 J/(mol K)
Rotational constants (GHz): 2.775, 0.643, 0.592

## CS(=O)(=O)C=C=C[SiH3], C4H8O2SSi

16
C4H8O2SSi
O 0.057 -2.540 1.467
C 0.305 -0.916 -0.514
S -0.618 -1.409 0.904
H 2.827 3.207 -1.083
C 0.438 0.358 -0.781
C 0.597 1.637 -0.961
C -2.145 -1.978 0.223
O -0.893 -0.249 1.695
H 1.375 3.583 0.788
H -2.646 -1.145 -0.261
H -2.729 -2.343 1.065
H -1.944 -2.785 -0.475
H -0.100 2.158 -1.611
Si 1.966 2.552 -0.082
H 0.772 -1.709 -1.080
H 2.738 1.579 0.706

Vibrational wavenumbers, cm⁻¹: 36, 57, 101, 137, 160, 216, 290, 304, 359, 408, 467, 495, 550, 602, 628, 719, 756, 779, 805, 852, 937, 956, 970, 976, 982, 1072, 1172, 1191, 1332, 1352, 1388, 1462, 1462, 1995, 2260, 2270, 2289, 3061, 3146, 3166, 3179, 3199
Zero-point energy: 69.4 kcal/mol
Entropy at 298.15 K (vibrations below 60 cm^-1 counted as 60): 418.6 J/(mol K)
Rotational constants (GHz): 3.457, 0.675, 0.654

## CN(C)CNC(=O)[C@H](N)CCO, C7H17N3O2

29
C7H17N3O2
O -2.098 -0.263 -1.255
O 2.179 -1.419 -0.872
H -1.674 -2.779 -0.861
H 0.817 -0.165 -1.811
H 0.778 2.720 -0.373
C -1.314 -0.749 -0.456
H 0.439 -3.514 0.258
C 1.228 -1.177 -1.896
H -0.554 -1.954 -2.772
H 1.391 1.107 0.053
H 0.598 3.644 2.489
H 0.486 -3.189 -2.062
H 1.686 -1.641 -0.073
N -0.835 -0.098 0.625
H -1.043 3.074 2.807
C -0.789 -2.167 -0.666
C 0.088 -2.181 -1.921
C -0.287 3.204 2.035
N 0.059 1.916 1.460
H -1.928 1.379 1.631
H -0.164 -0.566 1.211
H 1.773 -1.226 -2.838
C -1.121 1.290 0.901
H -0.644 -2.851 1.268
N -0.024 -2.645 0.494
H -1.457 1.748 -0.037
H 1.979 2.522 0.921
C 1.102 2.074 0.457
H -0.673 3.909 1.283

Vibrational wavenumbers, cm⁻¹: 45, 47, 72, 76, 107, 176, 196, 226, 244, 254, 270, 283, 315, 340, 368, 385, 430, 472, 524, 549, 585, 647, 660, 787, 828, 860, 883, 935, 970, 992, 1056, 1064, 1071, 1079, 1107, 1125, 1140, 1142, 1179, 1202, 1236, 1240, 1244, 1287, 1312, 1321, 1366, 1380, 1384, 1403, 1423, 1445, 1462, 1473, 1476, 1494, 1502, 1511, 1521, 1529, 1531, 1556, 1658, 1741, 2952, 2955, 2991, 3005, 3030, 3043, 3060, 3082, 3092, 3096, 3106, 3129, 3138, 3494, 3576, 3615, 3736
Zero-point energy: 162.0 kcal/mol
Entropy at 298.15 K (vibrations below 60 cm^-1 counted as 60): 487.7 J/(mol K)
Rotational constants (GHz): 1.370, 0.565, 0.489